Calculated bond dissociation enthalpies (isolated molecules, 298.15 K, from a machine-learned potential, ±3 kJ/mol)

COC(=O)CNC(=O)c1cccc(O)c1:

bond,radicals formed,bond dissociation enthalpy (kJ/mol)
C-O,[CH3] + [O]C(=O)CNC(=O)c1cccc(O)c1,377
C-O,C[O] + O=[C]CNC(=O)c1cccc(O)c1,426
C-C,CO[C]=O + [CH2]NC(=O)c1cccc(O)c1,365
C-N,[CH2]C(=O)OC + [NH]C(=O)c1cccc(O)c1,382
C-N,COC(=O)C[NH] + O=[C]c1cccc(O)c1,407
C-C,COC(=O)CN[C]=O + Oc1c[c]ccc1,429
C-O,COC(=O)CNC(=O)c1c[c]ccc1 + [OH],469
C-H,[CH2]OC(=O)CNC(=O)c1cccc(O)c1 + [H],418
C-H,COC(=O)[CH]NC(=O)c1cccc(O)c1 + [H],351
N-H,COC(=O)C[N]C(=O)c1cccc(O)c1 + [H],456
C-H,COC(=O)CNC(=O)c1[c]ccc(O)c1 + [H],470
C-H,COC(=O)CNC(=O)c1c[c]cc(O)c1 + [H],473
C-H,COC(=O)CNC(=O)c1cc[c]c(O)c1 + [H],478
O-H,COC(=O)CNC(=O)c1cccc([O])c1 + [H],371
C-H,COC(=O)CNC(=O)c1[c]c(O)ccc1 + [H],478

COC(=O)CNC(=O)c1cccc(OC(C)=O)c1:

bond,radicals formed,bond dissociation enthalpy (kJ/mol)
C-O,[CH3] + CC(=O)Oc1cccc(C(=O)NCC([O])=O)c1,378
C-O,C[O] + CC(=O)Oc1cccc(C(=O)NC[C]=O)c1,428
C-C,CO[C]=O + [CH2]NC(=O)c1cccc(OC(C)=O)c1,363
C-N,[CH2]C(=O)OC + CC(=O)Oc1cccc(C([NH])=O)c1,382
C-N,COC(=O)C[NH] + CC(=O)Oc1cccc([C]=O)c1,407
C-C,COC(=O)CN[C]=O + CC(=O)Oc1c[c]ccc1,428
C-O,COC(=O)CNC(=O)c1c[c]ccc1 + CC([O])=O,418
C-O,COC(=O)CNC(=O)c1cccc([O])c1 + C[C]=O,321
C-C,COC(=O)CNC(=O)c1cccc(O[C]=O)c1 + [CH3],391
C-H,[CH2]OC(=O)CNC(=O)c1cccc(OC(C)=O)c1 + [H],418
C-H,COC(=O)[CH]NC(=O)c1cccc(OC(C)=O)c1 + [H],352
N-H,COC(=O)C[N]C(=O)c1cccc(OC(C)=O)c1 + [H],457
C-H,COC(=O)CNC(=O)c1[c]ccc(OC(C)=O)c1 + [H],468
C-H,COC(=O)CNC(=O)c1c[c]cc(OC(C)=O)c1 + [H],473
C-H,COC(=O)CNC(=O)c1cc[c]c(OC(C)=O)c1 + [H],476
C-H,[CH2]C(=O)Oc1cccc(C(=O)NCC(=O)OC)c1 + [H],412
C-H,COC(=O)CNC(=O)c1[c]c(OC(C)=O)ccc1 + [H],467